Computed isomers (gas phase, 298.15 K, ±0.01 eV)

C10H23N3:

{"isomer": "CN(C)[C@@H]1CNCN[C@H]1C(C)(C)C", "delta_h_relative_to_the_lowest_isomer_listed_ev": 0.000}
{"isomer": "CN(C)[C@@H]1CNCN[C@@H]1C(C)(C)C", "delta_h_relative_to_the_lowest_isomer_listed_ev": 0.068}

C7H6ClF2NO2:

{"isomer": "ONC(F)(F)/C=C/c1occc1Cl", "delta_h_relative_to_the_lowest_isomer_listed_ev": 0.000}
{"isomer": "ONC(F)(F)/C=C\\c1occc1Cl", "delta_h_relative_to_the_lowest_isomer_listed_ev": 0.136}